**Calculated reaction thermochemistry (gas phase, 298.15 K, ±0.03 eV)**

reaction,type,reaction enthalpy (eV),ΔG (eV)
Nc1csc(C2CC2)n1 + ClCl → Nc1csc(C2(Cl)CC2)n1 + Cl,chlorination of a saturated carbon,-1.210,-1.168
Nc1csc(C2CC2)n1 + ClCl → Nc1nc(C2CC2)sc1Cl + Cl,chlorination of the aromatic ring,-1.116,-1.095
Nc1csc(C2CC2)n1 + [H][H] → CCCc1nc(N)cs1,opening of the three-membered ring with hydrogen,-1.521,-1.183
Nc1csc(C2CC2)n1 + [H][H] → CC(C)c1nc(N)cs1,opening of the three-membered ring with hydrogen,-1.578,-1.235